Bond lengths and angles, calculated (gas phase, atoms numbered as in the SMILES, hydrogens last)

**C=C[C@@H](CCO)OC/C=C/c1ccncc1**

bond: length (Å)
C1=C2: 1.332
C2-C3: 1.501
C3-C4: 1.525
C4-C5: 1.522
C5-O6: 1.414
C3-O7: 1.430
O7-C8: 1.420
C8-C9: 1.490
C9=C10: 1.336
C10-C11: 1.467
C11:C12: 1.397
C12:C13: 1.386
C13:N14: 1.338
N14:C15: 1.334
C15:C16: 1.389
C16:C11: 1.394
C1-H17: 1.083
C1-H18: 1.080
C2-H19: 1.084
C3-H20: 1.097
C4-H21: 1.091
C4-H22: 1.092
C5-H23: 1.089
C5-H24: 1.095
O6-H25: 0.962
C8-H26: 1.093
C8-H27: 1.098
C9-H28: 1.084
C10-H29: 1.085
C12-H30: 1.081
C13-H31: 1.082
C15-H32: 1.082
C16-H33: 1.082

angle: value (degrees)
C1-C2-C3: 123.4
C2-C3-C4: 113.2
C2-C3-O7: 110.7
C4-C3-O7: 107.0
C3-C4-C5: 114.9
C4-C5-O6: 113.1
C3-O7-C8: 113.5
O7-C8-C9: 108.0
C8-C9-C10: 122.8
C9-C10-C11: 126.0
C10-C11-C12: 123.5
C10-C11-C16: 119.6
C12-C11-C16: 116.8
C11-C12-C13: 119.2

**O[C@@H](Cc1ccncn1)NCc1ccccn1**

bond: length (Å)
O1-C2: 1.412
C2-C3: 1.523
C3-C4: 1.497
C4:C5: 1.391
C5:C6: 1.383
C6:N7: 1.336
N7:C8: 1.331
C8:N9: 1.333
C2-N10: 1.443
N10-C11: 1.450
C11-C12: 1.517
C12:C13: 1.394
C13:C14: 1.388
C14:C15: 1.388
C15:C16: 1.388
C16:N17: 1.334
N9:C4: 1.338
N17:C12: 1.339
O1-H18: 0.974
C2-H19: 1.095
C3-H20: 1.091
C3-H21: 1.088
C5-H22: 1.079
C6-H23: 1.083
C8-H24: 1.082
N10-H25: 1.012
C11-H26: 1.091
C11-H27: 1.092
C13-H28: 1.081
C14-H29: 1.081
C15-H30: 1.080
C16-H31: 1.082

angle: value (degrees)
O1-C2-C3: 106.1
O1-C2-N10: 114.8
C3-C2-N10: 109.7
C2-C3-C4: 110.9
C3-C4-C5: 122.5
C3-C4-N9: 116.6
C5-C4-N9: 120.9
C4-C5-C6: 117.4
C5-C6-N7: 122.5
C6-N7-C8: 115.2
N7-C8-N9: 127.5
C8-N9-C4: 116.5
C2-N10-C11: 118.1
N10-C11-C12: 118.2